Tautomers (calculated, gas phase, 298.15 K, machine-learned potential, ±0.9 kcal/mol)

tautomer A: tautomer B | ΔH (A to B) (kcal/mol) | ΔG (A to B) (kcal/mol)
CC(O)=Nc1cc(C)cc(C(C)C)c1: CC(=O)Nc1cc(C)cc(C(C)C)c1 | -10.2 | -10.6
C=C(O)Nc1cc(C)cc(C(C)C)c1: CC(=O)Nc1cc(C)cc(C(C)C)c1 | -24.1 | -24.8
CC(S)P(C=CO)c1ccc(S(N)(=O)=O)cc1C=NO: CC(S)P(CC=O)c1ccc(S(N)(=O)=O)cc1C=NO | -5.6 | -5.4
CC(S)P(C=CO)c1ccc(S(N)(=O)=O)cc1CN=O: CC(S)P(CC=O)c1ccc(S(N)(=O)=O)cc1C=NO | -27.0 | -26.7
CC(S)P(CC=O)c1ccc(S(N)(=O)=O)cc1CN=O: CC(S)P(CC=O)c1ccc(S(N)(=O)=O)cc1C=NO | -17.9 | -17.7